Conformers of CC(C)(C)O[C@H](Cc1nnncc1O)S(C)(=O)=O (computed, isolated molecules, atoms numbered as in the SMILES, hydrogens last, ±0.4 kJ/mol)

| conformer | shape | relative energy (kJ/mol) |
| --- | --- | --- |
| 1 | C1-C2-O5-C6 175°; C2-O5-C6-C7 -108°; O5-C6-C7-C8 174°; C6-C7-C8-N9 -78°; C12-C13-O14-H32 154°; hydrogen bond O14-H···O17 1.83 Å | 0.00 |
| 2 | C1-C2-O5-C6 -60°; C2-O5-C6-C7 -129°; O5-C6-C7-C8 59°; C6-C7-C8-N9 103°; C12-C13-O14-H32 -153°; hydrogen bond O14-H···O5 1.85 Å | 3.24 |
| 3 | C1-C2-O5-C6 -63°; C2-O5-C6-C7 -118°; O5-C6-C7-C8 -70°; C6-C7-C8-N9 -118°; C12-C13-O14-H32 160°; hydrogen bond O14-H···O5 1.73 Å | 3.69 |
| 4 | C1-C2-O5-C6 -64°; C2-O5-C6-C7 -113°; O5-C6-C7-C8 160°; C6-C7-C8-N9 -73°; C12-C13-O14-H32 151°; hydrogen bond O14-H···O17 1.76 Å | 3.85 |
| 5 | C1-C2-O5-C6 65°; C2-O5-C6-C7 -125°; O5-C6-C7-C8 175°; C6-C7-C8-N9 -70°; C12-C13-O14-H32 148°; hydrogen bond O14-H···O17 1.80 Å | 4.14 |